**Enthalpies of isomers of C9H8N2O (computed, gas phase, 298.15 K, ±0.5 kcal/mol)**

isomer                   ΔH relative to the lowest isomer listed (kcal/mol)
C=C[C@@H](OC#N)c1ccncc1  51.8
C#Cc1nccc(CC(C)=O)n1     51.7
C=Cc1cc(-c2ccco2)[nH]n1  42.7
Nc1ccc(-c2ccon2)cc1      35.5
OCc1cc2ccccc2nn1         30.8
N#Cc1ccc(C/N=C/O)cc1     18.4
Nc1c[nH]c2cc(C=O)ccc12   8.3
Nc1cc2cccc(C=O)c2[nH]1   0.0